Relaxed molecules, calculated positions (nm). Atoms in the order of the SMILES, hydrogens last

CC(=O)C[C@H](O)[C@@H](O)[Si](C)(C)C

atom x y z
C1 -0.3187 -0.3375 -0.0533
C2 -0.2008 -0.2672 0.0080
O3 -0.1281 -0.3234 0.0878
C4 -0.1778 -0.1241 -0.0342
C5 -0.0395 -0.0707 0.0004
O6 -0.0152 -0.0786 0.1402
C7 -0.0238 0.0754 -0.0376
O8 -0.1256 0.1549 0.0257
Si9 0.1482 0.1490 -0.0016
C10 0.2797 0.0236 -0.0454
C11 0.1605 0.1968 0.1783
C12 0.1652 0.3012 -0.1084
H13 -0.3373 -0.4313 -0.0020
H14 -0.2973 -0.3572 -0.1584
H15 -0.4070 -0.2739 -0.0498
H16 -0.1959 -0.1158 -0.1417
H17 -0.2538 -0.0621 0.0143
H18 0.0357 -0.1293 -0.0539
H19 -0.0311 -0.1706 0.1646
H20 -0.0429 0.0844 -0.1450
H21 -0.1139 0.1422 0.1203
H22 0.2716 -0.0649 0.0179
H23 0.3794 0.0657 -0.0312
H24 0.2720 -0.0082 -0.1495
H25 0.2589 0.2390 0.1995
H26 0.1456 0.1102 0.2426
H27 0.0863 0.2725 0.2042
H28 0.0834 0.3707 -0.0887
H29 0.1629 0.2758 -0.2145
H30 0.2591 0.3533 -0.0887

CC#C[C@H]1C[C@@H]1C(F)F

atom x y z
C1 -0.0567 -0.3051 -0.1911
C2 -0.0122 -0.1835 -0.1236
C3 0.0253 -0.0831 -0.0683
C4 0.0678 0.0379 -0.0028
C5 0.0023 0.1693 -0.0380
C6 -0.0266 0.1053 0.0939
C7 0.0285 0.1651 0.2188
F8 0.1507 0.2205 0.1960
F9 -0.0528 0.2652 0.2624
H10 0.0269 -0.3728 -0.2072
H11 -0.1317 -0.3572 -0.1317
H12 -0.1005 -0.2816 -0.2880
H13 0.1727 0.0437 0.0225
H14 -0.0758 0.1670 -0.1122
H15 0.0657 0.2566 -0.0382
H16 -0.1231 0.0587 0.1071
H17 0.0393 0.0937 0.3004

C=C[C@H](C#CC)S/C=C/c1ccc(C)cc1

atom x y z
C1 0.3356 0.2080 -0.1031
C2 0.3807 0.1586 0.0120
C3 0.3820 0.0129 0.0485
C4 0.3441 -0.0766 -0.0599
C5 0.3074 -0.1495 -0.1488
C6 0.2634 -0.2390 -0.2552
S7 0.2763 -0.0148 0.1968
C8 0.1200 0.0196 0.1276
C9 0.0095 -0.0459 0.1660
C10 -0.1268 -0.0169 0.1213
C11 -0.2293 -0.1055 0.1550
C12 -0.3600 -0.0839 0.1129
C13 -0.3929 0.0270 0.0357
C14 -0.5333 0.0496 -0.0126
C15 -0.2907 0.1166 0.0028
C16 -0.1604 0.0956 0.0449
H17 0.2985 0.1429 -0.1810
H18 0.3362 0.3144 -0.1213
H19 0.4174 0.2245 0.0898
H20 0.4811 -0.0139 0.0856
H21 0.2084 -0.3233 -0.2138
H22 0.3486 -0.2777 -0.3108
H23 0.1980 -0.1868 -0.3249
H24 0.1172 0.1007 0.0557
H25 0.0200 -0.1287 0.2352
H26 -0.2060 -0.1926 0.2150
H27 -0.4374 -0.1543 0.1408
H28 -0.6046 -0.0080 0.0460
H29 -0.5607 0.1548 -0.0061
H30 -0.5438 0.0194 -0.1170
H31 -0.3141 0.2046 -0.0558
H32 -0.0843 0.1682 0.0193

C#CC[C@H](C=O)[C@@H]1CO1

atom x y z
C1 0.2704 0.0565 -0.0996
C2 0.1958 -0.0123 -0.0347
C3 0.1030 -0.0931 0.0442
C4 -0.0279 -0.0194 0.0716
C5 -0.1167 -0.0978 0.1655
O6 -0.0861 -0.2036 0.2147
C7 -0.1047 0.0096 -0.0549
C8 -0.0950 0.1387 -0.1219
O9 -0.2098 0.1055 -0.0427
H10 0.3376 0.1160 -0.1565
H11 0.1491 -0.1211 0.1388
H12 0.0819 -0.1865 -0.0080
H13 -0.0079 0.0770 0.1197
H14 -0.2147 -0.0516 0.1860
H15 -0.1308 -0.0774 -0.1145
H16 -0.1136 0.1453 -0.2281
H17 -0.0304 0.2143 -0.0794